Isomers (calculated, gas phase, 298.15 K):

C7H13N3O2 (±0.01 eV)

| isomer | enthalpy above the lowest of these (eV) |
| --- | --- |
| O=[N+]([O-])[C@]12CNCC[C@@H]1CNC2 | 0.067 |
| O=[N+]([O-])[C@]12CNCC[C@H]1CNC2 | 0.000 |

C17H14 (±0.03 eV)

| isomer | enthalpy above the lowest of these (eV) |
| --- | --- |
| 1-benzylnaphthalene, c1ccc(Cc2cccc3ccccc23)cc1 | 0.125 |
| C#CC/C=C/c1cccc(-c2ccccc2)c1 | 2.577 |
| C#Cc1cccc(/C=C/Cc2ccccc2)c1 | 2.580 |
| 1-(4-methylphenyl)naphthalene, Cc1ccc(-c2cccc3ccccc23)cc1 | 0.000 |

C16H17N (±0.03 eV)

| isomer | enthalpy above the lowest of these (eV) |
| --- | --- |
| Cc1ccc([C@H]2N[C@@H]2c2ccc(C)cc2)cc1 | 0.244 |
| Cc1ccc([C@H]2C[C@@H]2c2ccc(N)cc2)cc1 | 0.000 |
| C#C[C@H]1C[C@H](Cc2ccccc2)CC[C@@H]1C#N | 1.070 |
| Cc1ccc([C@H]2C[N@]2Cc2ccccc2)cc1 | 0.612 |
| N#Cc1ccc(/C=C/[C@H]2C[C@@H]2C2CCC2)cc1 | 1.718 |
| c1ccc(C[C@H]2N[C@@H]2Cc2ccccc2)cc1 | 0.436 |
| CC#C[C@@H]1CC[C@@H](c2ccc(C#N)cc2)CC1 | 0.896 |
| Cc1ccc([C@H]2CN2c2ccc(C)cc2)cc1 | 0.425 |

C4H6FNO3S (±0.02 eV)

| isomer | enthalpy above the lowest of these (eV) |
| --- | --- |
| CS(=O)(=O)CC(=O)/N=C/F | 0.000 |
| O=[N+]([O-])COC(=S)CCF | 2.698 |
| O=C(C[N+](=O)[O-])SCCF | 2.226 |
| CS(=O)(=O)[C@](O)(C#N)CF | 0.479 |
| CS(=O)(=O)[C@H]1NC(=O)[C@@H]1F | 0.391 |
| CS(=O)(=O)C[C@](O)(F)C#N | 0.003 |